Acidities, calculated (isolated molecules, 298.15 K, ±0.02 eV)

CC(=O)Nc1ncc(C(C)=O)cn1:

ion formed: atom, deprotonation enthalpy (eV)
CC(=O)[N-]c1ncc(C(C)=O)cn1: N, 14.745
[CH2-]C(=O)c1cnc(NC(C)=O)nc1: C, 15.193
[CH2-]C(=O)Nc1ncc(C(C)=O)cn1: C, 15.562

CC(=O)Nc1ncc(C(C)C)cn1:

CC(=O)[N-]c1ncc(C(C)C)cn1: N, 15.260
[CH2-]C(=O)Nc1ncc(C(C)C)cn1: C, 15.949

CC(=O)Nc1ncc(C(N)=O)cn1:

CC(=O)Nc1ncc(C([NH-])=O)cn1: N, 14.804
CC(=O)[N-]c1ncc(C(N)=O)cn1: N, 14.820
[CH2-]C(=O)Nc1ncc(C(N)=O)cn1: C, 15.610

CC(=O)Nc1ncc(C=O)cn1:

CC(=O)[N-]c1ncc(C=O)cn1: N, 14.619
[CH2-]C(=O)Nc1ncc(C=O)cn1: C, 15.491

CC(=O)Nc1ncc(CO)cn1:

CC(=O)[N-]c1ncc(CO)cn1: N, 15.038
CC(=O)Nc1ncc(C[O-])cn1: O, 15.476
[CH2-]C(=O)Nc1ncc(CO)cn1: C, 15.770

CC(=O)Nc1ncc(Cc2ccccc2)cn1:

CC(=O)[N-]c1ncc(Cc2ccccc2)cn1: N, 15.183
[CH2-]C(=O)Nc1ncc(Cc2ccccc2)cn1: C, 15.895

CC(=O)Nc1ncc(F)cn1:

CC(=O)[N-]c1ncc(F)cn1: N, 15.126
[CH2-]C(=O)Nc1ncc(F)cn1: C, 15.802

CC(=O)Nc1ncc(O)cn1:

CC(=O)Nc1ncc([O-])cn1: O, 14.384
CC(=O)[N-]c1ncc(O)cn1: N, 15.271
[CH2-]C(=O)Nc1ncc(O)cn1: C, 15.947